## Reaction energies (computed, gas phase, 298.15 K, ±0.6 kcal/mol)

| reaction | type | reaction enthalpy (kcal/mol) | Gibbs energy of reaction (kcal/mol) |
| --- | --- | --- | --- |
| COCc1ccc(F)s1 + C (methane) -> COC (dimethyl ether) + Cc1ccc(F)s1 | exchange of groups with methane | 4.7 | 2.8 |
| COCc1ccc(F)s1 + ClCl (chlorine) -> COCc1sc(F)cc1Cl + Cl (hydrogen chloride) | chlorination of the aromatic ring | -27.7 | -27.1 |
| COCc1ccc(F)s1 + ClCl (chlorine) -> Fc1ccc(COCCl)s1 + Cl (hydrogen chloride) | chlorination of a saturated carbon | -32.8 | -31.8 |
| COCc1ccc(F)s1 + O[N+](=O)[O-] (nitric acid) -> COCc1cc([N+](=O)[O-])c(F)s1 + O (water) | nitration of the aromatic ring with nitric acid | -24.6 | -23.2 |
| COCc1ccc(F)s1 + O[N+](=O)[O-] (nitric acid) -> COCc1sc(F)cc1[N+](=O)[O-] + O (water) | nitration of the aromatic ring with nitric acid | -26.4 | -24.7 |
| COCc1ccc(F)s1 + ClCl (chlorine) -> COCc1cc(Cl)c(F)s1 + Cl (hydrogen chloride) | chlorination of the aromatic ring | -25.7 | -25.3 |
| COCc1ccc(F)s1 + ClCl (chlorine) -> COC(Cl)c1ccc(F)s1 + Cl (hydrogen chloride) | chlorination of a saturated carbon | -32.1 | -31.4 |